Bond lengths and angles, computed (isolated molecules, atoms numbered as in the SMILES, hydrogens last)

**C=CCC(C)(C)OC**

bond: length (Å)
C1=C2: 1.332
C2-C3: 1.495
C3-C4: 1.532
C4-C5: 1.524
C4-C6: 1.524
C4-O7: 1.432
O7-C8: 1.409
C1-H9: 1.083
C1-H10: 1.080
C2-H11: 1.083
C3-H12: 1.093
C3-H13: 1.092
C5-H14: 1.090
C5-H15: 1.089
C5-H16: 1.089
C6-H17: 1.090
C6-H18: 1.089
C6-H19: 1.089
C8-H20: 1.092
C8-H21: 1.092
C8-H22: 1.087

angle: value (degrees)
C1-C2-C3: 124.2
C2-C3-C4: 113.8
C3-C4-C5: 109.2
C3-C4-C6: 110.8
C3-C4-O7: 103.8
C5-C4-C6: 110.6
C5-C4-O7: 110.7
C6-C4-O7: 111.5
C4-O7-C8: 116.4

**C=CCC(C)(C)OC(C)=O**

bond: length (Å)
C1=C2: 1.333
C2-C3: 1.497
C3-C4: 1.536
C4-C5: 1.520
C4-C6: 1.519
C4-O7: 1.457
O7-C8: 1.342
C8-C9: 1.501
C8=O10: 1.206
C1-H11: 1.081
C1-H12: 1.082
C2-H13: 1.084
C3-H14: 1.093
C3-H15: 1.087
C5-H16: 1.090
C5-H17: 1.090
C5-H18: 1.086
C6-H19: 1.089
C6-H20: 1.089
C6-H21: 1.088
C9-H22: 1.084
C9-H23: 1.089
C9-H24: 1.088

angle: value (degrees)
C1-C2-C3: 123.4
C2-C3-C4: 113.9
C3-C4-C5: 110.9
C3-C4-C6: 111.3
C3-C4-O7: 110.9
C5-C4-C6: 110.4
C5-C4-O7: 110.2
C6-C4-O7: 102.9
C4-O7-C8: 120.4
O7-C8-C9: 110.2
O7-C8-O10: 125.1
C9-C8-O10: 124.7

**C=CCC(C)(C)SC**

bond: length (Å)
C1=C2: 1.332
C2-C3: 1.495
C3-C4: 1.537
C4-C5: 1.525
C4-C6: 1.524
C4-S7: 1.830
S7-C8: 1.800
C1-H9: 1.083
C1-H10: 1.080
C2-H11: 1.084
C3-H12: 1.094
C3-H13: 1.094
C5-H14: 1.090
C5-H15: 1.091
C5-H16: 1.088
C6-H17: 1.089
C6-H18: 1.090
C6-H19: 1.092
C8-H20: 1.087
C8-H21: 1.088
C8-H22: 1.088

angle: value (degrees)
C1-C2-C3: 123.9
C2-C3-C4: 115.2
C3-C4-C5: 110.7
C3-C4-C6: 109.2
C3-C4-S7: 112.0
C5-C4-C6: 109.7
C5-C4-S7: 104.6
C6-C4-S7: 110.6
C4-S7-C8: 102.7